**Geometry and vibrations (computed, isolated molecules, Å, at the energy minimum)**

**CC(=O)Nc1nonc1C(=O)O, C5H5N3O4**

Frequencies (harmonic, cm-1): 42, 69, 96, 122, 184, 201, 218, 290, 346, 394, 432, 518, 567, 586, 597, 620, 698, 704, 722, 799, 807, 898, 914, 964, 1036, 1064, 1068, 1157, 1234, 1309, 1345, 1419, 1462, 1465, 1487, 1503, 1590, 1630, 1783, 1795, 3066, 3139, 3182, 3554, 3765
Zero-point energy: 304.1 kJ/mol
Entropy at 298.15 K (vibrations below 60 cm^-1 counted as 60): 430.5 J/(mol K)
Rotational constants (GHz): 1.569, 0.684, 0.478

17
CC(=O)Nc1nonc1C(=O)O C5H5N3O4
N -2.0190 -1.6316 -0.3940
O -0.9275 -3.4111 1.3941
O -2.2523 -0.5676 -1.1844
O 2.3723 1.9994 0.4196
H 0.4956 2.0338 -2.0486
C -0.2524 -2.2846 1.1856
C 0.6097 2.5559 -1.1007
H -0.3926 2.7930 -0.7500
H -0.4234 -3.9234 2.0403
C -0.4042 -0.1088 -0.2128
N -1.2509 0.3866 -1.0781
C 1.3284 1.6946 -0.1077
N 0.7557 0.4653 0.2268
O 0.7901 -1.9997 1.7251
H 1.2737 -0.0795 0.9035
H 1.1905 3.4613 -1.2340
C -0.8936 -1.3837 0.2157

**Cc1c(/C=N/c2nnon2)cc(C(=O)O)cc1/N=C/c1ncn[nH]1, C13H10N8O3**

Frequencies (harmonic, cm-1): 22, 27, 37, 43, 48, 63, 78, 90, 103, 119, 131, 148, 164, 195, 234, 253, 271, 309, 327, 349, 371, 403, 448, 462, 496, 514, 589, 599, 602, 611, 622, 627, 658, 669, 696, 702, 723, 742, 752, 766, 784, 828, 849, 908, 940, 944, 954, 960, 974, 977, 995, 1018, 1047, 1055, 1058, 1081, 1102, 1120, 1133, 1187, 1204, 1216, 1253, 1291, 1299, 1301, 1316, 1324, 1337, 1393, 1408, 1415, 1434, 1454, 1483, 1495, 1500, 1504, 1514, 1576, 1581, 1623, 1641, 1670, 1690, 1800, 3047, 3096, 3113, 3125, 3158, 3201, 3229, 3279, 3665, 3778
Zero-point energy: 630.4 kJ/mol
Entropy at 298.15 K (vibrations below 60 cm^-1 counted as 60): 634.7 J/(mol K)
Rotational constants (GHz): 0.367, 0.097, 0.078

34
Cc1c(/C=N/c2nnon2)cc(C(=O)O)cc1/N=C/c1ncn[nH]1 C13H10N8O3
H -2.3659 7.1500 -0.1055
C 0.2918 -1.8581 -1.2057
N 3.7313 -4.7327 3.1072
H -0.2086 1.0915 2.2457
C -1.6216 4.1109 -0.0850
C -2.2182 6.1057 0.1029
H 0.6641 -2.8093 -1.5540
O -0.3501 -2.6416 -3.7610
C 1.4342 -2.2989 0.9342
H -2.4920 3.5758 1.7669
N 1.8755 -3.4228 0.4983
H -0.6505 -2.8021 -4.6641
C -0.4847 -1.0534 -2.0222
H 1.4610 0.5622 2.0858
H -0.5870 2.8497 -1.5115
N 3.1894 -5.3025 1.0130
H 0.2475 -0.5439 2.7222
C 0.4215 0.2448 1.9931
H -1.5719 0.7778 -2.1971
C -0.9461 0.1747 -1.5536
H 1.6808 -1.9506 1.9347
C 0.5962 -1.4424 0.0944
C -0.6368 0.5965 -0.2653
N 3.0079 -3.8185 2.6567
C -1.0607 2.8466 -0.5296
N -2.2846 4.2717 1.0725
C 0.1207 -0.2193 0.5944
O -1.5521 -0.7878 -4.1342
N -1.5603 5.2630 -0.7327
C -0.8624 -1.4510 -3.4022
C 2.6636 -4.1591 1.3549
N -1.1323 1.8221 0.2277
N -2.6780 5.5495 1.2140
O 3.8782 -5.6984 2.1050

**Cc1c(/C=N/c2nnon2)cc(C(=O)O)cc1/N=C\c1ncn[nH]1, C13H10N8O3**

Frequencies (harmonic, cm-1): 12, 23, 33, 44, 49, 51, 67, 74, 88, 112, 124, 158, 180, 208, 233, 248, 274, 324, 333, 351, 390, 413, 478, 500, 513, 529, 541, 600, 603, 608, 637, 644, 659, 665, 683, 696, 726, 732, 760, 765, 784, 829, 845, 912, 932, 943, 945, 950, 971, 977, 978, 1016, 1044, 1046, 1057, 1079, 1100, 1113, 1144, 1183, 1208, 1215, 1244, 1289, 1298, 1307, 1314, 1326, 1359, 1391, 1408, 1421, 1428, 1450, 1481, 1490, 1494, 1499, 1515, 1556, 1578, 1621, 1639, 1670, 1706, 1801, 3042, 3116, 3127, 3150, 3160, 3203, 3230, 3279, 3641, 3777
Zero-point energy: 630.5 kJ/mol
Entropy at 298.15 K (vibrations below 60 cm^-1 counted as 60): 634.8 J/(mol K)
Rotational constants (GHz): 0.322, 0.131, 0.108

34
Cc1c(/C=N/c2nnon2)cc(C(=O)O)cc1/N=C\c1ncn[nH]1 C13H10N8O3
N 2.3028 -0.3121 5.8121
C -2.2379 -0.2193 -0.2649
N 0.5241 1.5963 -2.3142
C 1.5544 2.7520 -3.6993
C 0.4968 -0.5615 2.2620
C 0.9875 0.7766 -3.2817
H -2.0242 0.1416 1.8444
H 2.1160 -2.0883 0.7410
H 1.9888 3.6077 -4.1841
H -5.0879 0.8508 0.6300
N 0.3462 -1.5079 -2.5685
O -4.2853 0.2202 -1.3997
C -0.2712 -1.0489 -1.3861
C 0.4395 -1.0756 -0.1731
C 0.8644 -0.6794 -3.3860
N 1.9844 -0.4778 4.6149
H 2.0135 -2.2473 -1.0084
O -4.1747 0.5933 0.8076
N 0.1427 0.2412 5.6292
C 1.8618 -1.5646 -0.1762
H -2.1452 -0.6565 -2.3630
N -0.1021 -0.1766 3.3295
N 1.6519 1.4906 -4.1804
H 1.3138 -1.0713 -4.2922
C -1.5491 -0.1983 0.9372
H 2.5641 -0.7376 -0.2975
H -0.0399 1.3741 -1.5116
H 1.5483 -0.8375 2.2787
N 0.8758 2.8680 -2.5678
C 0.6443 -0.1372 4.4867
C -3.6567 0.2105 -0.3725
O 1.1703 0.1433 6.4990
C -0.2166 -0.6224 0.9840
C -1.6005 -0.6464 -1.4291

**Cc1c(/C=N\c2nnon2)cc(C(=O)O)cc1/N=C/c1ncn[nH]1, C13H10N8O3**

Frequencies (harmonic, cm-1): 25, 27, 40, 49, 52, 64, 74, 109, 122, 128, 144, 180, 207, 227, 232, 281, 296, 313, 329, 351, 369, 422, 446, 489, 498, 549, 554, 595, 612, 619, 623, 652, 665, 675, 692, 703, 717, 740, 752, 763, 782, 822, 847, 908, 928, 931, 936, 944, 967, 977, 980, 995, 1045, 1055, 1057, 1085, 1102, 1125, 1134, 1185, 1204, 1224, 1239, 1288, 1295, 1300, 1316, 1325, 1337, 1395, 1399, 1418, 1432, 1445, 1473, 1490, 1499, 1502, 1513, 1558, 1580, 1623, 1647, 1691, 1707, 1803, 3043, 3096, 3112, 3126, 3148, 3195, 3212, 3279, 3665, 3777
Zero-point energy: 631.3 kJ/mol
Entropy at 298.15 K (vibrations below 60 cm^-1 counted as 60): 621.8 J/(mol K)
Rotational constants (GHz): 0.251, 0.166, 0.111

34
Cc1c(/C=N\c2nnon2)cc(C(=O)O)cc1/N=C/c1ncn[nH]1 C13H10N8O3
N -1.2712 -4.5035 0.9229
N -2.2485 -2.4946 1.0368
C -1.9975 -0.2586 -1.0435
N 4.2281 1.0051 2.0912
C -2.5218 3.2562 0.1707
C 0.1301 0.6034 -0.3341
H -3.6516 1.1154 -0.8668
H -2.2247 4.9550 0.8739
O -3.6976 3.4604 0.0101
H 0.3860 -2.2953 -0.4593
C 0.0965 -1.6939 -1.3227
N -1.7454 -4.2654 -0.2109
H 6.3543 0.8559 2.3379
N 5.6132 0.2285 0.4786
C -2.3443 -3.0192 -0.1514
C 2.0801 0.7867 0.8799
N -3.0502 -2.5139 -1.2265
H 1.5396 1.1765 1.7427
C 5.4962 0.7127 1.7063
C -2.5923 0.9583 -0.7139
H -0.5130 -2.3087 -1.9796
C -0.6164 -0.4454 -0.8959
C 3.5215 0.6761 1.0219
C -0.4701 1.8065 0.0273
H 4.0862 -0.1074 -0.8597
O -1.6849 4.1771 0.6868
N 4.3362 0.2144 0.0588
C -2.9128 -1.2936 -1.5783
H 0.1311 2.6131 0.4207
H -3.5902 -0.9603 -2.3607
O -1.5688 -3.4251 1.7559
N 1.5224 0.4242 -0.2089
C -1.8354 1.9855 -0.1693
H 1.0152 -1.4262 -1.8407

**Cc1c(/C=N\c2nnon2)cc(C(=O)O)cc1/N=C\c1ncn[nH]1, C13H10N8O3**

Frequencies (harmonic, cm-1): 23, 33, 42, 49, 62, 76, 76, 111, 128, 140, 143, 196, 210, 233, 241, 279, 292, 311, 339, 355, 378, 471, 490, 497, 506, 537, 560, 580, 612, 630, 640, 654, 658, 675, 695, 698, 720, 734, 758, 763, 782, 823, 840, 910, 916, 935, 938, 943, 948, 973, 978, 982, 1042, 1044, 1058, 1083, 1094, 1123, 1148, 1184, 1208, 1222, 1238, 1280, 1296, 1312, 1316, 1331, 1359, 1394, 1399, 1420, 1422, 1445, 1473, 1489, 1492, 1496, 1513, 1553, 1556, 1622, 1645, 1702, 1708, 1805, 3034, 3101, 3127, 3144, 3160, 3206, 3208, 3278, 3608, 3777
Zero-point energy: 632.1 kJ/mol
Entropy at 298.15 K (vibrations below 60 cm^-1 counted as 60): 612.4 J/(mol K)
Rotational constants (GHz): 0.297, 0.229, 0.163

34
Cc1c(/C=N\c2nnon2)cc(C(=O)O)cc1/N=C\c1ncn[nH]1 C13H10N8O3
C -0.2920 1.0554 2.5829
N -0.0871 -1.3786 2.1593
O 4.2046 -0.6380 -1.9922
N -3.7409 1.6574 -1.1517
C 0.1200 -1.1116 -1.5172
O 4.5634 -0.6606 0.2200
H -2.3981 -0.6699 0.4169
N -0.4707 1.9784 3.5190
C 1.7977 -1.0085 0.6965
H -0.7169 -0.5641 3.9010
H 5.1628 -0.5246 -1.9635
C -2.2106 0.5461 -2.1198
N -1.7191 -0.3709 -3.0274
C 0.4284 -1.1913 0.8625
H 2.4508 -0.9620 1.5564
C -0.3495 3.1362 2.8297
C 1.4961 -0.9613 -1.6893
C -1.8906 -1.5465 0.0079
C -0.4358 -1.2734 -0.2397
H -0.4324 4.1080 3.2822
N -0.1215 2.9929 1.5327
H 1.9106 -0.8696 -2.6829
N -3.5747 0.7091 -1.9514
H -2.4100 -1.8498 -0.8973
O -2.4882 2.1525 -0.7924
N -1.5353 1.4160 -1.4216
C 3.8014 -0.7229 -0.7095
C 2.3327 -0.9009 -0.5813
H -0.3151 -1.6816 -3.5800
H 0.0351 1.2577 0.4749
H -1.9864 -2.3378 0.7502
C -0.6824 -1.0694 -2.7600
N -0.0802 1.6581 1.3930
C -0.3662 -0.3742 2.8920

**NC[C@@]1(O)CS[C@@H](OC(F)(F)F)C1, C6H10F3NO2S**

Frequencies (harmonic, cm-1): 28, 54, 69, 113, 143, 180, 212, 223, 259, 312, 330, 364, 420, 444, 465, 479, 546, 595, 625, 631, 662, 667, 760, 781, 809, 854, 865, 910, 934, 946, 983, 1038, 1059, 1083, 1104, 1142, 1161, 1184, 1211, 1247, 1264, 1271, 1298, 1318, 1344, 1362, 1402, 1411, 1454, 1477, 1498, 1499, 1665, 3055, 3064, 3073, 3110, 3125, 3128, 3131, 3527, 3611, 3683
Zero-point energy: 458.5 kJ/mol
Entropy at 298.15 K (vibrations below 60 cm^-1 counted as 60): 470.7 J/(mol K)
Rotational constants (GHz): 1.176, 0.429, 0.387

23
NC[C@@]1(O)CS[C@@H](OC(F)(F)F)C1 C6H10F3NO2S
C -1.6754 -0.5672 0.9099
O 1.1442 -1.0765 -1.2236
H 0.7735 -0.5415 2.0593
N -1.8395 2.2001 -0.4230
C 0.7158 -0.2114 1.0211
H -0.6700 0.6312 -1.3141
H -2.6578 1.7459 -0.8039
F 3.3030 -0.9447 -0.6802
C -0.6716 1.3136 -0.4638
H -1.3762 2.0971 1.5963
S -1.0036 -2.0092 0.0336
H -2.6112 -0.2679 0.4406
C -0.6033 0.5305 0.8503
H 1.5764 0.4214 0.8124
H 0.2225 1.9330 -0.5270
F 2.5552 -2.7759 -1.5067
C 0.7073 -1.4277 0.1165
O -0.7519 1.4322 1.9227
C 2.3927 -1.4480 -1.5272
H -1.8661 -0.8160 1.9512
H 1.3429 -2.2308 0.4781
H -1.6801 3.0259 -0.9803
F 2.6732 -1.0142 -2.7423